## Computed conformers (isolated molecules, atoms numbered as in the SMILES, hydrogens last, machine-learned potential, ±0.4 kJ/mol)

### CCO[C@@H]1CC[C@@H](OC(=O)c2cncnc2NC)C1

conformer: shape | ΔE (kJ/mol)
1: C1-C2-O3-C4 180°; C2-O3-C4-C5 -167°; C6-C7-O8-C9 -81°; C7-O8-C9-O10 0°; O8-C9-C11-C12 0°; hydrogen bond N17-H···O10 1.92 Å | 0.00
2: C1-C2-O3-C4 -178°; C2-O3-C4-C5 -79°; C6-C7-O8-C9 -77°; C7-O8-C9-O10 1°; O8-C9-C11-C12 0°; hydrogen bond N17-H···O10 1.93 Å | 0.68
3: C1-C2-O3-C4 -176°; C2-O3-C4-C5 -68°; C6-C7-O8-C9 -167°; C7-O8-C9-O10 -1°; O8-C9-C11-C12 1°; hydrogen bond N17-H···O10 1.93 Å | 4.86
4: C1-C2-O3-C4 82°; C2-O3-C4-C5 -164°; C6-C7-O8-C9 -79°; C7-O8-C9-O10 -1°; O8-C9-C11-C12 -1°; hydrogen bond N17-H···O10 1.93 Å | 8.00
5: C1-C2-O3-C4 75°; C2-O3-C4-C5 -174°; C6-C7-O8-C9 -78°; C7-O8-C9-O10 -1°; O8-C9-C11-C12 -2°; hydrogen bond N17-H···O10 1.92 Å | 10.87

### CCO[C@@H]1CC[C@@](OC)(S(N)(=O)=O)[C@@H]2SCC[C@@H]21

1: C1-C2-O3-C4 -177°; C2-O3-C4-C5 -80°; C6-C7-O8-C9 29°; C6-C7-S10-N11 -167°; C7-S10-N11-H32 50°; O3 on C4 axial; O8 on C7 equatorial; S10 on C7 axial; S15 on C14 axial; C17 on C18 equatorial | 0.00
2: C1-C2-O3-C4 81°; C2-O3-C4-C5 -162°; C6-C7-O8-C9 53°; C6-C7-S10-N11 -156°; C7-S10-N11-H32 163°; O3 on C4 equatorial; O8 on C7 axial; S10 on C7 equatorial; S15 on C14 equatorial; C17 on C18 axial | 6.02
3: C1-C2-O3-C4 -110°; C2-O3-C4-C5 48°; C6-C7-O8-C9 45°; C6-C7-S10-N11 -161°; C7-S10-N11-H32 -53°; O3 on C4 equatorial; O8 on C7 axial; S10 on C7 equatorial; S15 on C14 equatorial; C17 on C18 axial | 12.61
4: C1-C2-O3-C4 82°; C2-O3-C4-C5 -138°; C6-C7-O8-C9 37°; C6-C7-S10-N11 -163°; C7-S10-N11-H32 70° | 15.93
5: C1-C2-O3-C4 -171°; C2-O3-C4-C5 -74°; C6-C7-O8-C9 -172°; C6-C7-S10-N11 -175°; C7-S10-N11-H32 -125°; O3 on C4 axial; O8 on C7 equatorial; S10 on C7 axial; S15 on C14 axial; C17 on C18 equatorial | 17.04

### CCO[C@@H]1CC[C@@](OC)(S(N)(=O)=O)[C@H]2SCC[C@@H]12

1: C1-C2-O3-C4 -176°; C2-O3-C4-C5 -79°; C6-C7-O8-C9 39°; C6-C7-S10-N11 169°; C7-S10-N11-H32 118°; O3 on C4 equatorial; O8 on C7 axial; S10 on C7 equatorial; S15 on C14 axial; C17 on C18 equatorial | 0.00
2: C1-C2-O3-C4 -171°; C2-O3-C4-C5 -74°; C6-C7-O8-C9 -162°; C6-C7-S10-N11 -67°; C7-S10-N11-H32 76°; O3 on C4 equatorial; O8 on C7 axial; S10 on C7 equatorial; S15 on C14 axial; C17 on C18 equatorial | 3.42
3: C1-C2-O3-C4 -179°; C2-O3-C4-C5 -80°; C6-C7-O8-C9 -162°; C6-C7-S10-N11 -63°; C7-S10-N11-H32 -98°; O3 on C4 equatorial; O8 on C7 axial; S10 on C7 equatorial; S15 on C14 axial; C17 on C18 equatorial | 5.69
4: C1-C2-O3-C4 111°; C2-O3-C4-C5 -72°; C6-C7-O8-C9 39°; C6-C7-S10-N11 169°; C7-S10-N11-H32 -110°; O3 on C4 equatorial; O8 on C7 axial; S10 on C7 equatorial; S15 on C14 axial; C17 on C18 equatorial | 6.95

### CCO[C@@H]1CC[C@@](OC)(S(N)(=O)=O)[C@H]2SCC[C@H]12

1: C1-C2-O3-C4 -177°; C2-O3-C4-C5 -134°; C6-C7-O8-C9 54°; C6-C7-S10-N11 -161°; C7-S10-N11-H32 149°; O3 on C4 axial; O8 on C7 equatorial; S10 on C7 axial; S15 on C14 equatorial; C17 on C18 equatorial | 0.00
2: C1-C2-O3-C4 71°; C2-O3-C4-C5 -113°; C6-C7-O8-C9 -142°; C6-C7-S10-N11 -163°; C7-S10-N11-H32 -62°; O3 on C4 axial; O8 on C7 equatorial; S10 on C7 axial; S15 on C14 equatorial; C17 on C18 equatorial | 4.64
3: C1-C2-O3-C4 -180°; C2-O3-C4-C5 -80°; C6-C7-O8-C9 -156°; C6-C7-S10-N11 -52°; C7-S10-N11-H32 -58°; O3 on C4 axial; O8 on C7 equatorial; S10 on C7 axial; S15 on C14 equatorial; C17 on C18 equatorial | 5.05
4: C1-C2-O3-C4 -78°; C2-O3-C4-C5 -69°; C6-C7-O8-C9 36°; C6-C7-S10-N11 -169°; C7-S10-N11-H32 -62° | 7.36